Relaxed molecules, calculated positions (bohr). Atoms in no particular order

| atom | x (bohr) | y (bohr) | z (bohr) |
| --- | --- | --- | --- |
| C1 | -4.213 | 4.432 | -1.040 |
| C2 | 0.038 | -2.696 | -0.044 |
| C3 | 3.272 | -4.699 | 2.427 |
| C4 | -1.542 | 1.526 | -3.529 |
| C5 | 0.771 | 1.663 | -1.795 |
| C6 | 0.875 | -4.746 | 1.369 |
| C7 | -5.665 | 6.846 | -0.726 |
| F8 | 4.573 | -6.204 | 6.394 |
| C9 | 4.010 | -0.567 | 0.711 |
| O10 | -1.964 | -0.323 | -4.798 |
| H11 | -1.827 | -2.727 | -0.866 |
| O12 | -3.911 | 2.933 | 0.666 |
| H13 | -7.135 | 6.983 | -2.163 |
| C14 | 1.604 | -0.608 | -0.377 |
| H15 | -0.332 | -6.369 | 1.641 |
| H16 | -6.493 | 6.928 | 1.147 |
| C17 | -3.104 | 3.907 | -3.630 |
| C18 | 4.223 | -6.877 | 3.979 |
| H19 | 6.711 | -2.601 | 2.946 |
| F20 | 6.453 | -7.715 | 3.125 |
| H21 | -4.392 | 8.443 | -1.001 |
| H22 | -1.922 | 5.498 | -4.198 |
| O23 | 1.907 | 3.657 | -1.737 |
| C24 | 4.850 | -2.611 | 2.106 |
| F25 | 2.630 | -8.830 | 3.970 |
| H26 | -4.610 | 3.676 | -5.015 |
| H27 | 5.185 | 1.080 | 0.446 |

SMILES: CC(=O)CC(=O)C(=O)c1ccc(C(F)(F)F)cc1

---

| atom | x (bohr) | y (bohr) | z (bohr) |
| --- | --- | --- | --- |
| H1 | 7.176 | 0.387 | 3.013 |
| C2 | -1.918 | 5.279 | -0.369 |
| N3 | -5.769 | -4.843 | 0.019 |
| C4 | 5.400 | -0.372 | 2.314 |
| C5 | 0.719 | 5.205 | -1.499 |
| H6 | -3.737 | -2.294 | 3.824 |
| C7 | -2.914 | 1.272 | 2.016 |
| H8 | -1.763 | 6.091 | 1.518 |
| C9 | 3.316 | 1.745 | -1.636 |
| O10 | -5.569 | -5.988 | 2.014 |
| H11 | 3.839 | 0.518 | 3.314 |
| H12 | -3.059 | 6.525 | -1.538 |
| H13 | 4.067 | -4.279 | -1.870 |
| C14 | -3.031 | 2.667 | -0.218 |
| C15 | -4.072 | 1.556 | -2.371 |
| H16 | -5.793 | -1.792 | -3.960 |
| H17 | -4.168 | 2.624 | -4.111 |
| C18 | 3.694 | -2.937 | -0.360 |
| C19 | -3.812 | -1.189 | 2.113 |
| C20 | -4.826 | -2.236 | -0.064 |
| C21 | 4.931 | -0.271 | -0.555 |
| C22 | -4.980 | -0.903 | -2.314 |
| H23 | 2.926 | 1.647 | -3.667 |
| C24 | 5.093 | -3.272 | 2.179 |
| N25 | 2.309 | 3.455 | -0.278 |
| H26 | -2.092 | 2.115 | 3.687 |
| H27 | 6.689 | -0.401 | -1.627 |
| H28 | 6.902 | -4.210 | 1.910 |
| H29 | 1.660 | -2.766 | -0.080 |
| O30 | -6.690 | -5.709 | -1.913 |
| O31 | 1.402 | 6.569 | -3.194 |
| H32 | 4.072 | -4.198 | 3.702 |

SMILES: O=C(Cc1ccc([N+](=O)[O-])cc1)/N=C/C1CCC1